Calculated effects of one substituent (isolated molecules, 298.15 K, ±0.02 eV):

Bond dissociation enthalpy:

| substituent | molecule | product | bond dissociation enthalpy (eV) |
| --- | --- | --- | --- |
| vinyl | C=CCCC(C#N)C=C | C=C[CH]CCC=C + [C]#N | 4.592 |
| amino | C=CCCC(N)C#N | C=CCC[CH]N + [C]#N | 4.920 |
| cyclopropyl | C=CCCC(C#N)C1CC1 | C=CCC[CH]C1CC1 + [C]#N | 5.153 |
| tert-butyl | C=CCCC(C#N)C(C)(C)C | C=CCC[CH]C(C)(C)C + [C]#N | 5.262 |
| H | C=CCCCC#N | [CH2]CCC=C + [C]#N | 5.294 |

| substituent | molecule | product | bond dissociation enthalpy (eV) |
| --- | --- | --- | --- |
| benzyl | CC(S)CCCc1ccccc1 | [CH3] + S[CH]CCCc1ccccc1 | 3.603 |
| isopropyl | CC(C)CCC(C)S | CC(C)CC[CH]S + [CH3] | 3.631 |
| H | CCC(C)S | CC[CH]S + [CH3] | 3.640 |
| phenyl | CC(S)CCc1ccccc1 | [CH3] + S[CH]CCc1ccccc1 | 3.655 |
| methylthio | CSCCC(C)S | CSCC[CH]S + [CH3] | 3.663 |

Hydration of the carbonyl group with O:

| substituent | molecule | product | reaction enthalpy (eV) |
| --- | --- | --- | --- |
| nitrooxy | O=C(CO)CO[N+](=O)[O-] | O=[N+]([O-])OCC(O)(O)CO | -0.405 |
| 4-cyanophenyl | N#Cc1ccc(CC(=O)CO)cc1 | N#Cc1ccc(CC(O)(O)CO)cc1 | -0.374 |
| chloro | O=C(CO)CCl | OCC(O)(O)CCl | -0.366 |
| methoxy | COCC(=O)CO | COCC(O)(O)CO | -0.328 |
| methyl | CCC(=O)CO | CCC(O)(O)CO | -0.264 |